**Cube of single atoms of Cl and Na, Na16Cl2, computed**

Start (Å):
Na 2.30 -0.05 0.01
Na 4.54 0.08 0.07
Na 4.90 2.08 -0.11
Na 4.90 4.34 0.02
Na 2.99 4.78 -0.05
Na 0.83 4.85 -0.04
Na -0.06 3.26 0.02
Na 0.02 0.07 3.60
Na 3.31 -0.04 4.87
Na 4.93 0.76 4.97
Na 4.91 3.08 4.85
Na 4.34 4.97 4.92
Na 2.00 4.81 4.85
Na 0.02 4.47 4.85
Na -0.01 2.34 4.85
Cl 4.78 0.05 2.48
Na 4.84 4.84 2.40
Cl -0.05 4.89 2.41

Relaxed: Na16Cl2
Energy released: 407 kcal/mol, ±2%

Relaxed positions (Å):
Na (2.35, 0.93, -0.49); Na (4.68, -1.39, 0.53); Na (5.47, 2.12, 1.03); Na (6.49, 4.90, -0.83); Na (3.05, 4.58, 0.44); Na (-0.16, 5.95, 1.07); Na (0.04, 2.75, 1.92); Na (-0.47, -0.52, 2.59); Na (2.82, 0.10, 3.05); Na (6.01, -0.11, 3.96); Na (4.65, 3.11, 4.58); Na (4.87, 6.63, 5.74); Na (2.08, 5.41, 4.00); Na (-1.42, 4.65, 4.45); Na (0.90, 2.29, 5.45); Cl (4.52, -2.03, 3.07); Na (5.72, 5.77, 2.47); Cl (-2.09, 4.46, 1.93)

Heated to 2200 K, 1.5 ps at each temperature: 2 Na3Cl, 2 Na2 and 6 Na

* * *

**Spider of single atoms of H, O and S, H14S11O13**

Start (Å):
S 1.48 0.02 -0.02
O -0.33 1.37 0.01
S -1.20 0.46 -0.02
H -1.23 -0.48 0.07
H -0.32 -1.19 -0.01
O 0.88 -1.09 -0.12
O 2.58 1.13 0.65
S 3.58 1.55 0.97
S 4.43 1.85 0.01
H 5.32 2.26 -1.05
H 0.97 2.50 0.57
H 1.38 3.56 1.22
S 1.87 4.47 0.05
S 2.16 5.29 -0.93
H -1.08 2.47 0.52
O -1.62 3.64 1.00
H -1.97 4.43 0.08
S -2.19 5.44 -0.97
H -2.51 1.08 0.70
S -3.65 1.47 1.05
H -4.38 1.81 0.02
O -5.40 2.00 -0.96
O -2.43 -1.18 0.67
O -3.70 -1.57 1.08
H -4.40 -1.85 0.13
O -5.39 -2.14 -1.02
O -1.06 -2.65 0.72
H -1.52 -3.65 1.10
O -1.94 -4.42 0.08
S -2.21 -5.19 -0.97
S 1.11 -2.44 0.67
O 1.63 -3.60 1.08
H 1.83 -4.50 0.11
O 2.14 -5.25 -0.97
H 2.53 -0.98 0.55
H 3.62 -1.63 1.10
S 4.33 -1.76 0.07
O 5.24 -2.13 -1.03

Relaxed: HS4O, H2SO, 2 HSO2, 2 HSO, H2O and 6 other small pieces
Energy released: 2224 kcal/mol, ±2%

Heated to 2200 K, 1.5 ps at each temperature: H2SO, HS2O, 2 HSO2, 2 HSO, S3 and 5 other small pieces

* * *

**Star of single atoms of N, N20**

Start (Å):
N (-0.34, 3.12, 0.06); N (-0.79, 1.99, -0.01); N (-1.02, 0.73, -0.06); N (-1.49, -0.46, 0.03); N (-1.88, -1.64, -0.00); N (-2.35, -2.87, 0.01); N (-1.10, -2.47, 0.06); N (0.01, -1.73, 0.00); N (0.92, -1.05, -0.05); N (1.87, -0.23, -0.03); N (2.91, 0.58, -0.04); N (4.04, 1.16, 0.02); N (1.86, 1.36, 0.07); N (0.56, 1.20, -0.04); N (-1.83, 1.23, -0.05); N (-3.01, 1.31, 0.03); N (-2.81, 0.45, 0.03); N (1.04, -2.52, 0.16); N (2.25, -3.23, 0.01); N (1.93, -1.45, -0.03)

Relaxed: 2 N6 and 4 N2 (nitrogen)
Energy released: 2438 kcal/mol, ±2%

Relaxed positions (Å):
N -2.85 3.94 0.36
N -1.80 3.86 0.02
N -2.36 0.48 0.06
N -1.63 0.28 -0.93
N -0.85 0.05 -1.72
N -1.97 -2.87 -0.70
N -1.45 -3.80 -0.45
N 0.76 -1.35 0.64
N 1.87 -1.32 0.42
N 3.66 -0.13 0.11
N 4.88 -0.27 -0.12
N 5.99 -0.24 -0.32
N 1.61 2.90 -0.03
N 1.03 1.98 0.14
N -3.66 0.88 -0.45
N -4.39 1.12 0.53
N -5.16 1.38 1.32
N 1.86 -4.46 0.58
N 2.15 -5.52 0.55
N 3.08 -1.46 0.17

Heated to 2200 K, 1.5 ps at each temperature: 10 N2

* * *

**Tree of single atoms of H and N, H6N6**

Start (Å):
H (0.05, 0.11, -0.01); N (-0.15, 0.89, 0.00); H (0.02, 1.72, 0.01); H (0.03, 2.71, -0.09); H (-0.01, 3.56, -0.05); H (-0.01, 4.40, 0.06); N (-1.91, 1.94, 0.08); N (-0.94, 1.62, 0.02); H (0.87, 1.58, -0.03); N (1.97, 1.83, 0.06); N (-1.22, 3.51, -0.13); N (1.25, 3.44, -0.01)

Relaxed: H2N2, 2 H2N and N2
Energy released: 33.1 eV, ±2%

Relaxed positions (Å):
H (0.90, -0.75, -0.25); N (0.96, 0.15, 0.22); H (0.49, 0.01, 1.12); H (0.56, 2.11, -0.47); H (-0.54, 4.54, -0.45); H (-1.55, 5.79, -0.27); N (-3.10, 1.69, 0.38); N (-2.07, 1.45, 0.67); H (2.42, 1.78, -0.03); N (2.29, 2.78, -0.28); N (-1.50, 4.77, -0.16); N (1.10, 2.99, -0.56)

Heated to 2200 K, 1.5 ps at each temperature: H3N (ammonia), H2N, 2 N2 (nitrogen) and H